Conformers (calculated, gas phase, atoms numbered as in the SMILES, hydrogens last, ±0.4 kJ/mol)

CC(=O)N[C@H]1CC[C@H]2CCSC[C@H]2C1

| conformer | shape | energy above the lowest (kJ/mol) |
| --- | --- | --- |
| 1 | C1-C2-N4-C5 174°; C2-N4-C5-C6 157°; N4 on C5 equatorial; C9 on C8 axial; C12 on C13 equatorial; C7 on C8 equatorial; C14 on C13 axial | 0.0 |
| 2 | C1-C2-N4-C5 12°; C2-N4-C5-C6 85°; N4 on C5 equatorial; C9 on C8 axial; C12 on C13 equatorial; C7 on C8 equatorial; C14 on C13 axial | 10.9 |
| 3 | C1-C2-N4-C5 -13°; C2-N4-C5-C6 151°; N4 on C5 equatorial; C9 on C8 axial; C12 on C13 equatorial; C7 on C8 equatorial; C14 on C13 axial | 11.3 |
| 4 | C1-C2-N4-C5 176°; C2-N4-C5-C6 161° | 23.6 |
| 5 | C1-C2-N4-C5 -10°; C2-N4-C5-C6 -68°; N4 on C5 equatorial; C9 on C8 axial; C12 on C13 equatorial; C7 on C8 equatorial; C14 on C13 axial | 24.7 |

CC(=O)N[C@H]1CC[C@H]2CCSC[C@@H]2C1

| conformer | shape | energy above the lowest (kJ/mol) |
| --- | --- | --- |
| 1 | C1-C2-N4-C5 -178°; C2-N4-C5-C6 78°; N4 on C5 axial; C9 on C8 equatorial; C12 on C13 equatorial; C7 on C8 equatorial; C14 on C13 equatorial | 0.0 |
| 2 | C1-C2-N4-C5 9°; C2-N4-C5-C6 85°; N4 on C5 axial; C9 on C8 equatorial; C12 on C13 equatorial; C7 on C8 equatorial; C14 on C13 equatorial | 11.8 |
| 3 | C1-C2-N4-C5 177°; C2-N4-C5-C6 159° | 24.5 |
| 4 | C1-C2-N4-C5 -180°; C2-N4-C5-C6 163° | 26.1 |

CC(=O)N[C@H]1CC[C@@H]2CCSC[C@H]2C1

| conformer | shape | energy above the lowest (kJ/mol) |
| --- | --- | --- |
| 1 | C1-C2-N4-C5 176°; C2-N4-C5-C6 158°; N4 on C5 equatorial; C9 on C8 equatorial; C12 on C13 equatorial; C7 on C8 equatorial; C14 on C13 equatorial | 0.0 |
| 2 | C1-C2-N4-C5 -178°; C2-N4-C5-C6 82°; N4 on C5 equatorial; C9 on C8 equatorial; C12 on C13 equatorial; C7 on C8 equatorial; C14 on C13 equatorial | 0.5 |
| 3 | C1-C2-N4-C5 179°; C2-N4-C5-C6 -62°; N4 on C5 equatorial; C9 on C8 equatorial; C12 on C13 equatorial; C7 on C8 equatorial; C14 on C13 equatorial | 6.1 |
| 4 | C1-C2-N4-C5 -13°; C2-N4-C5-C6 153°; N4 on C5 equatorial; C9 on C8 equatorial; C12 on C13 equatorial; C7 on C8 equatorial; C14 on C13 equatorial | 10.8 |
| 5 | C1-C2-N4-C5 178°; C2-N4-C5-C6 155° | 24.8 |

CC(=O)N[C@H]1CC[C@@H]2CCSC[C@@H]2C1

| conformer | shape | energy above the lowest (kJ/mol) |
| --- | --- | --- |
| 1 | C1-C2-N4-C5 176°; C2-N4-C5-C6 158°; N4 on C5 equatorial; C9 on C8 equatorial; C12 on C13 axial; C7 on C8 axial; C14 on C13 equatorial | 0.0 |
| 2 | C1-C2-N4-C5 178°; C2-N4-C5-C6 -62°; N4 on C5 equatorial; C9 on C8 equatorial; C12 on C13 axial; C7 on C8 axial; C14 on C13 equatorial | 7.5 |
| 3 | C1-C2-N4-C5 -13°; C2-N4-C5-C6 152°; N4 on C5 equatorial; C9 on C8 equatorial; C12 on C13 axial; C7 on C8 axial; C14 on C13 equatorial | 11.0 |
| 4 | C1-C2-N4-C5 175°; C2-N4-C5-C6 161° | 17.2 |
| 5 | C1-C2-N4-C5 -179°; C2-N4-C5-C6 83° | 17.5 |

O/N=C/COC(F)(F)c1ccnc2c1CC2

| conformer | shape | energy above the lowest (kJ/mol) |
| --- | --- | --- |
| 1 | H17-O1-N2-C3 -179°; N2-C3-C4-O5 -120°; C3-C4-O5-C6 -171°; C4-O5-C6-F7 62°; O5-C6-C9-C10 -158° | 0.0 |
| 2 | H17-O1-N2-C3 179°; N2-C3-C4-O5 116°; C3-C4-O5-C6 100°; C4-O5-C6-F7 62°; O5-C6-C9-C10 -143° | 0.2 |
| 3 | H17-O1-N2-C3 -179°; N2-C3-C4-O5 -121°; C3-C4-O5-C6 -165°; C4-O5-C6-F7 61°; O5-C6-C9-C10 162° | 0.2 |
| 4 | H17-O1-N2-C3 180°; N2-C3-C4-O5 123°; C3-C4-O5-C6 165°; C4-O5-C6-F7 55°; O5-C6-C9-C10 -74° | 2.2 |
| 5 | H17-O1-N2-C3 -179°; N2-C3-C4-O5 -125°; C3-C4-O5-C6 -180°; C4-O5-C6-F7 58°; O5-C6-C9-C10 -77° | 2.4 |

CN(C)C(=N)CS

| conformer | shape | energy above the lowest (kJ/mol) |
| --- | --- | --- |
| 1 | C1-N2-C4-N5 149°; N2-C4-C6-S7 -169°; C4-C6-S7-H17 69° | 0.0 |
| 2 | C1-N2-C4-N5 -7°; N2-C4-C6-S7 -85°; C4-C6-S7-H17 -56° | 1.2 |
| 3 | C1-N2-C4-N5 -8°; N2-C4-C6-S7 173°; C4-C6-S7-H17 75° | 1.3 |
| 4 | C1-N2-C4-N5 6°; N2-C4-C6-S7 -68°; C4-C6-S7-H17 -55° | 5.3 |
| 5 | C1-N2-C4-N5 -5°; N2-C4-C6-S7 -92°; C4-C6-S7-H17 173° | 7.0 |